Tautomers, computed (gas phase, 298.15 K, from a machine-learned potential, ±0.7 kcal/mol):

| tautomer A | tautomer B | ΔH (A to B) (kcal/mol) | ΔG (A to B) (kcal/mol) |
| --- | --- | --- | --- |
| COC(O)=CNC(=O)COO | COC(=O)CNC(=O)COO | -21.7 | -22.0 |
| COC(O)=CN=C(O)COO | COC(=O)CNC(=O)COO | -34.7 | -34.4 |
| COC(=O)CNC(O)=COO | COC(=O)CNC(=O)COO | -27.0 | -27.3 |
| COC(O)=CN=C(O)COP(=O)(OC)OC | COC(=O)CNC(=O)COP(=O)(OC)OC | -33.4 | -34.3 |
| COC(O)=CNC(O)=COP(=O)(OC)OC | COC(=O)CNC(=O)COP(=O)(OC)OC | -46.3 | -46.7 |
| COC(=O)CNC(O)=COP(=O)(OC)OC | COC(=O)CNC(=O)COP(=O)(OC)OC | -24.9 | -25.3 |
| COC(=O)CN=C(O)COP(=O)(OC)OC | COC(=O)CNC(=O)COP(=O)(OC)OC | -13.7 | -14.6 |